Conformers, computed (gas phase, atoms numbered as in the SMILES, hydrogens last, machine-learned potential, ±0.4 kJ/mol)

CC[C@@H]1CN[C@@H]2CO[C@H](/C=N/c3ncc(N(C)C)nn3)[C@@H]12

conformer	shape	ΔE (kJ/mol)
1	C1-C2-C3-C4 -64°; O8-C9-C10-N11 140°; C10-N11-C12-N13 144°; C14-C15-N16-C17 167°	0.00
2	C1-C2-C3-C4 -179°; O8-C9-C10-N11 126°; C10-N11-C12-N13 142°; C14-C15-N16-C17 -20°	1.40
3	C1-C2-C3-C4 -63°; O8-C9-C10-N11 146°; C10-N11-C12-N13 -143°; C14-C15-N16-C17 18°	2.42
4	C1-C2-C3-C4 -64°; O8-C9-C10-N11 152°; C10-N11-C12-N13 30°; C14-C15-N16-C17 167°	3.04
5	C1-C2-C3-C4 -65°; O8-C9-C10-N11 152°; C10-N11-C12-N13 26°; C14-C15-N16-C17 -17°	8.22

CC[C@@H]1CN[C@H]2CO[C@@H](/C=N/c3ncc(N(C)C)nn3)[C@@H]12

conformer	shape	ΔE (kJ/mol)
1	C1-C2-C3-C4 -65°; O8-C9-C10-N11 -166°; C10-N11-C12-N13 27°; C14-C15-N16-C17 166°	0.00
2	C1-C2-C3-C4 -174°; O8-C9-C10-N11 -174°; C10-N11-C12-N13 143°; C14-C15-N16-C17 167°	4.16
3	C1-C2-C3-C4 -71°; O8-C9-C10-N11 164°; C10-N11-C12-N13 12°; C14-C15-N16-C17 -18°	7.61
4	C1-C2-C3-C4 -70°; O8-C9-C10-N11 -151°; C10-N11-C12-N13 31°; C14-C15-N16-C17 167°	7.85
5	C1-C2-C3-C4 -177°; O8-C9-C10-N11 -143°; C10-N11-C12-N13 -145°; C14-C15-N16-C17 -168°	10.87

CC[C@@H]1CN[C@H]2CO[C@@H](/C=N\c3ncc(N(C)C)nn3)[C@@H]12

conformer	shape	ΔE (kJ/mol)
1	C1-C2-C3-C4 -76°; O8-C9-C10-N11 167°; C10-N11-C12-N13 -132°; C14-C15-N16-C17 20°	0.00
2	C1-C2-C3-C4 -175°; O8-C9-C10-N11 17°; C10-N11-C12-N13 -112°; C14-C15-N16-C17 23°	0.63
3	C1-C2-C3-C4 -75°; O8-C9-C10-N11 168°; C10-N11-C12-N13 -132°; C14-C15-N16-C17 20°	2.16
4	C1-C2-C3-C4 58°; O8-C9-C10-N11 15°; C10-N11-C12-N13 -109°; C14-C15-N16-C17 43°	8.44

CC[C@@H]1CN[C@@H]2CO[C@@H]2[C@@H]1/C=C\c1cc(/C=N/O)nn1C(=O)O

conformer	shape	ΔE (kJ/mol)
1	C1-C2-C3-C4 -174°; C9-C10-C11-C12 101°; C11-C12-C13-C14 -43°; C14-C15-C16-N17 1°; C16-N17-O18-H42 179°; hydrogen bond O23-H···N19 1.92 Å	0.00
2	C1-C2-C3-C4 -60°; C9-C10-C11-C12 67°; C11-C12-C13-C14 58°; C14-C15-C16-N17 0°; C16-N17-O18-H42 -180°; hydrogen bond O23-H···N19 1.94 Å	3.76
3	C1-C2-C3-C4 -57°; C9-C10-C11-C12 24°; C11-C12-C13-C14 -121°; C14-C15-C16-N17 -1°; C16-N17-O18-H42 -180°; hydrogen bond O23-H···N19 1.90 Å	19.46
4	C1-C2-C3-C4 -59°; C9-C10-C11-C12 142°; C11-C12-C13-C14 121°; C14-C15-C16-N17 0°; C16-N17-O18-H42 -180°; hydrogen bond O23-H···N19 1.90 Å	21.66
5	C1-C2-C3-C4 -55°; C9-C10-C11-C12 126°; C11-C12-C13-C14 45°; C14-C15-C16-N17 -1°; C16-N17-O18-H42 -180°	24.34

CC[C@@H]1CN[C@@H]2CO[C@@H]2[C@H]1/C=C/c1cc(/C=N/O)nn1C(=O)O

conformer	shape	ΔE (kJ/mol)
1	C1-C2-C3-C4 179°; C9-C10-C11-C12 115°; C11-C12-C13-C14 18°; C14-C15-C16-N17 -1°; C16-N17-O18-H42 180°; hydrogen bond O23-H···N19 1.91 Å	0.00
2	C1-C2-C3-C4 55°; C9-C10-C11-C12 -120°; C11-C12-C13-C14 162°; C14-C15-C16-N17 2°; C16-N17-O18-H42 -179°; hydrogen bond O23-H···N19 1.86 Å	7.38
3	C1-C2-C3-C4 -155°; C9-C10-C11-C12 -121°; C11-C12-C13-C14 -16°; C14-C15-C16-N17 180°; C16-N17-O18-H42 -180°; hydrogen bond O23-H···N19 1.89 Å	10.75
4	C1-C2-C3-C4 -168°; C9-C10-C11-C12 -117°; C11-C12-C13-C14 16°; C14-C15-C16-N17 -1°; C16-N17-O18-H42 180°	12.84
5	C1-C2-C3-C4 -77°; C9-C10-C11-C12 126°; C11-C12-C13-C14 -17°; C14-C15-C16-N17 1°; C16-N17-O18-H42 -180°	12.96

CC[C@@H]1CN[C@@H]2CO[C@@H]2[C@H]1/C=C\c1cc(/C=N/O)nn1C(=O)O

conformer	shape	ΔE (kJ/mol)
1	C1-C2-C3-C4 -72°; C9-C10-C11-C12 -111°; C11-C12-C13-C14 43°; C14-C15-C16-N17 -2°; C16-N17-O18-H42 -180°; hydrogen bond O23-H···N19 1.93 Å	0.00
2	C1-C2-C3-C4 -64°; C9-C10-C11-C12 -89°; C11-C12-C13-C14 27°; C14-C15-C16-N17 0°; C16-N17-O18-H42 179°; hydrogen bond O23-H···N19 1.90 Å	5.53
3	C1-C2-C3-C4 -60°; C9-C10-C11-C12 52°; C11-C12-C13-C14 58°; C14-C15-C16-N17 -2°; C16-N17-O18-H42 -180°; hydrogen bond O23-H···N19 1.94 Å	26.91
4	C1-C2-C3-C4 68°; C9-C10-C11-C12 -113°; C11-C12-C13-C14 -44°; C14-C15-C16-N17 1°; C16-N17-O18-H42 -180°	28.65